Calculated positions (Å) and forces (eV/Å, ±0.009), one bond to hydrogen stretched or pressed. Atoms in the order of the SMILES, hydrogens last

molecule                      bond     relaxed length (Å)  length (Å)  force on H, away from its neighbour (eV/Å)  energy above the relaxed shape (eV)
Fc1ccc(/C=C(\C(F)F)C2CC2)cc1  C14–H25  1.08                1.41        -4.83                                       1.05
O=C(O)C/C=C(\c1cccs1)C1CC1    C9–H20   1.08                1.40        -4.85                                       1.06

**Fc1ccc(/C=C(\C(F)F)C2CC2)cc1**

atom x y z Fx Fy Fz
F1 -3.66 0.50 -3.81 0.00 -0.01 0.01
C2 -2.63 0.43 -2.94 0.08 0.07 -0.01
C3 -1.50 1.17 -3.19 0.00 -0.01 -0.01
C4 -0.44 1.08 -2.30 -0.07 0.01 -0.07
C5 -0.52 0.28 -1.16 0.09 -0.22 0.35
C6 0.64 0.22 -0.24 0.00 0.02 0.00
C7 0.61 0.19 1.10 0.01 0.00 -0.02
C8 -0.67 0.33 1.85 -0.01 0.06 0.01
F9 -0.48 1.11 2.95 0.00 -0.01 0.00
F10 -1.10 -0.88 2.32 0.01 -0.03 0.08
C11 1.83 0.05 1.93 -0.01 0.02 -0.02
C12 3.07 -0.62 1.40 0.00 0.00 0.03
C13 2.22 -1.32 2.43 0.00 -0.03 0.01
C14 -1.67 -0.48 -0.96 -0.28 -2.62 3.20
C15 -2.74 -0.41 -1.85 -0.08 -0.24 0.26
H16 -1.45 1.80 -4.07 0.00 0.00 0.00
H17 0.46 1.66 -2.48 -0.02 -0.02 0.03
H18 1.61 0.21 -0.72 0.00 0.01 -0.01
H19 -1.48 0.77 1.27 0.02 -0.01 0.00
H20 1.98 0.85 2.64 0.00 0.00 0.00
H21 3.05 -1.01 0.40 0.00 -0.01 -0.01
H22 4.02 -0.22 1.72 0.00 0.00 0.00
H23 1.62 -2.15 2.09 0.00 0.00 0.00
H24 2.59 -1.40 3.44 0.00 0.00 -0.01
H25 -1.75 -1.36 0.14 0.26 2.99 -3.78
H26 -3.64 -0.99 -1.70 0.00 0.02 -0.02

**O=C(O)C/C=C(\c1cccs1)C1CC1**

atom x y z Fx Fy Fz
O1 -1.61 1.26 -2.09 0.01 0.01 0.00
C2 -2.40 0.52 -1.57 -0.03 -0.01 -0.02
O3 -3.59 0.20 -2.13 0.02 0.00 0.03
C4 -2.21 -0.21 -0.26 0.00 0.00 -0.02
C5 -1.23 0.45 0.65 -0.03 -0.01 -0.01
C6 0.05 0.09 0.83 0.04 0.01 0.00
C7 0.67 -1.01 0.06 0.03 -0.06 -0.01
C8 0.68 -1.20 -1.30 -0.07 0.08 -0.29
C9 1.42 -2.34 -1.69 0.56 -1.29 -3.96
C10 1.96 -3.01 -0.63 0.07 -0.15 -0.31
S11 1.58 -2.24 0.85 -0.02 0.03 -0.04
C12 0.95 0.78 1.80 0.01 -0.05 0.01
C13 0.76 2.22 2.16 -0.01 0.01 -0.01
C14 1.91 1.81 1.29 0.00 0.01 0.03
H15 -3.61 0.67 -2.98 0.00 0.00 -0.01
H16 -1.88 -1.22 -0.52 0.00 0.00 0.00
H17 -3.18 -0.30 0.22 0.00 0.00 0.01
H18 -1.59 1.29 1.23 0.00 0.00 0.00
H19 0.21 -0.50 -1.98 0.00 -0.01 0.01
H20 1.59 -2.75 -3.02 -0.60 1.40 4.60
H21 2.56 -3.90 -0.63 0.01 -0.01 0.01
H22 1.33 0.14 2.59 -0.01 0.01 -0.01
H23 0.96 2.51 3.18 0.01 0.00 0.01
H24 -0.05 2.76 1.69 0.00 0.00 0.00
H25 2.91 1.83 1.71 0.00 0.00 0.00
H26 1.85 2.05 0.24 0.00 0.01 -0.03